**Geometry, calculated (isolated molecules, Å, at the energy minimum)**

29
C10H18O
O -2.587 -1.494 -0.538
H -2.010 -2.848 -3.270
H 1.781 2.324 2.389
H 0.353 1.412 2.841
H 0.042 -2.492 -1.718
C 0.814 1.970 2.021
H 2.118 -0.767 -0.885
C -2.450 -1.933 -2.873
H -0.671 0.890 -0.510
H 2.054 -2.141 0.218
H -3.529 -2.038 -2.808
H -0.036 -0.816 -2.197
H 3.016 0.139 1.231
H 0.393 3.734 0.841
C -0.371 -1.519 -1.427
C -0.059 3.161 1.653
C 1.040 1.019 0.856
H 1.493 1.586 0.035
C 1.671 -1.136 0.043
H 1.686 -0.597 2.130
H -1.016 0.328 1.108
H -0.275 -1.784 0.676
C 1.968 -0.155 1.170
C -0.247 0.345 0.335
C -1.878 -1.631 -1.511
C 0.142 -1.098 -0.064
H -0.195 3.833 2.499
H -1.045 2.838 1.321
H -2.199 -1.129 -3.565
SMILES: CC[C@H]1CC[C@H](CC(C)=O)C1